**Computed reaction enthalpies from bond strengths (gas phase, 298.15 K, bond dissociation enthalpies in kJ/mol, machine-learned potential, ±1.9 kJ/mol)**

N#CCCC(=N)O + S (hydrogen sulfide) → N#CCCS + N=CO
Broken: C-C in N#CCCC(=N)O 398, S-H in S (hydrogen sulfide) 380
Formed: C-S in N#CCCS 315, C-H in N=CO 428
ΔH = 778 - 743 = 35 kJ/mol